# Conformers (computed, gas phase, atoms numbered as in the SMILES, hydrogens last, ±0.1 kcal/mol)

## N#Cc1ccc(C(=O)CCC(=O)[SiH3])cc1

conformer	shape	energy above the lowest (kcal/mol)
1	C5-C6-C7-O8 177°; C6-C7-C9-C10 -178°; C7-C9-C10-C11 -64°; C9-C10-C11-O12 -41°	0.00
2	C5-C6-C7-O8 -154°; C6-C7-C9-C10 -142°; C7-C9-C10-C11 66°; C9-C10-C11-O12 2°	0.55
3	C5-C6-C7-O8 23°; C6-C7-C9-C10 -142°; C7-C9-C10-C11 67°; C9-C10-C11-O12 1°	0.55
4	C5-C6-C7-O8 26°; C6-C7-C9-C10 -142°; C7-C9-C10-C11 67°; C9-C10-C11-O12 1°	0.57
5	C5-C6-C7-O8 -180°; C6-C7-C9-C10 -180°; C7-C9-C10-C11 180°; C9-C10-C11-O12 0°	0.74

## NC(=O)C(=O)CCC(=O)[C@H]1CO1

conformer	shape	energy above the lowest (kcal/mol)
1	H13-N1-C2-O3 -2°; N1-C2-C4-O5 4°; C2-C4-C6-C7 175°; C4-C6-C7-C8 -66°; C6-C7-C8-O9 -22°	0.00
2	H13-N1-C2-O3 0°; N1-C2-C4-O5 -10°; C2-C4-C6-C7 -36°; C4-C6-C7-C8 -42°; C6-C7-C8-O9 -8°	0.85
3	H13-N1-C2-O3 -180°; N1-C2-C4-O5 -3°; C2-C4-C6-C7 -170°; C4-C6-C7-C8 69°; C6-C7-C8-O9 0°	1.07
4	H13-N1-C2-O3 0°; N1-C2-C4-O5 -5°; C2-C4-C6-C7 -172°; C4-C6-C7-C8 66°; C6-C7-C8-O9 9°	3.91
5	H13-N1-C2-O3 -178°; N1-C2-C4-O5 99°; C2-C4-C6-C7 147°; C4-C6-C7-C8 -58°; C6-C7-C8-O9 -11°; hydrogen bond N1-H···O9 2.22 Å	4.37

## NC(=O)C(=O)CCC(=O)C=O

conformer	shape	energy above the lowest (kcal/mol)
1	H12-N1-C2-O3 179°; N1-C2-C4-O5 4°; C2-C4-C6-C7 175°; C4-C6-C7-C8 -67°; C6-C7-C8-O9 -10°	0.00
2	H12-N1-C2-O3 178°; N1-C2-C4-O5 0°; C2-C4-C6-C7 -80°; C4-C6-C7-C8 65°; C6-C7-C8-O9 -116°	1.03
3	H12-N1-C2-O3 0°; N1-C2-C4-O5 0°; C2-C4-C6-C7 -180°; C4-C6-C7-C8 -180°; C6-C7-C8-O9 0°	1.46
4	H12-N1-C2-O3 -1°; N1-C2-C4-O5 0°; C2-C4-C6-C7 -72°; C4-C6-C7-C8 179°; C6-C7-C8-O9 -3°	1.86